# Calculated bond lengths and angles (isolated molecules, atoms numbered as in the SMILES, hydrogens last)

## CCOc1ccc(/N=N\c2cc3cccnc3cc2OC)cc1C

bond: length (Å)
- C1-C2: 1.508
- C2-O3: 1.421
- O3-C4: 1.359
- C4:C5: 1.392
- C5:C6: 1.392
- C6:C7: 1.386
- C7-N8: 1.434
- N8=N9: 1.247
- N9-C10: 1.438
- C10:C11: 1.366
- C11:C12: 1.416
- C12:C13: 1.410
- C13:C14: 1.371
- C14:C15: 1.410
- C15:N16: 1.316
- N16:C17: 1.361
- C17:C18: 1.418
- C18:C19: 1.370
- C19-O20: 1.353
- O20-C21: 1.417
- C7:C22: 1.394
- C22:C23: 1.385
- C23-C24: 1.499
- C23:C4: 1.405
- C19:C10: 1.424
- C17:C12: 1.416

angle: value (degrees)
- C1-C2-O3: 107.4
- C2-O3-C4: 117.5
- O3-C4-C5: 124.1
- O3-C4-C23: 115.1
- C5-C4-C23: 120.8
- C4-C5-C6: 119.9
- C5-C6-C7: 119.7
- C6-C7-N8: 122.2
- C6-C7-C22: 120.1
- N8-C7-C22: 117.5
- C7-N8-N9: 120.4
- N8-N9-C10: 121.0
- N9-C10-C11: 120.4
- N9-C10-C19: 118.5

## CO[C@@H]1COC[C@H]2CC[C@@H](CO[C@@H]3SCN[C@@H]3O)CC[C@@H]21

bond: length (Å)
- C1-O2: 1.409
- O2-C3: 1.414
- C3-C4: 1.523
- C4-O5: 1.409
- O5-C6: 1.416
- C6-C7: 1.522
- C7-C8: 1.527
- C8-C9: 1.531
- C9-C10: 1.533
- C10-C11: 1.516
- C11-O12: 1.420
- O12-C13: 1.399
- C13-S14: 1.831
- S14-C15: 1.845
- C15-N16: 1.442
- N16-C17: 1.439
- C17-O18: 1.400
- C10-C19: 1.532
- C19-C20: 1.530
- C20-C21: 1.528
- C21-C3: 1.525
- C21-C7: 1.530
- C17-C13: 1.559

angle: value (degrees)
- C1-O2-C3: 113.9
- O2-C3-C4: 113.5
- O2-C3-C21: 107.2
- C4-C3-C21: 109.7
- C3-C4-O5: 112.4
- C4-O5-C6: 111.3
- O5-C6-C7: 112.5
- C6-C7-C8: 110.3
- C6-C7-C21: 108.8
- C8-C7-C21: 114.2
- C7-C8-C9: 113.3
- C8-C9-C10: 115.8
- C9-C10-C11: 110.9
- C9-C10-C19: 115.0

## C#C[C@@H]1C[C@](N)(NCNC)[C@@](F)(C=O)N1

bond: length (Å)
- C1#C2: 1.205
- C2-C3: 1.463
- C3-C4: 1.528
- C4-C5: 1.530
- C5-N6: 1.445
- C5-N7: 1.450
- N7-C8: 1.444
- C8-N9: 1.459
- N9-C10: 1.457
- C5-C11: 1.560
- C11-F12: 1.409
- C11-C13: 1.523
- C13=O14: 1.208
- C11-N15: 1.415
- N15-C3: 1.475

angle: value (degrees)
- C1-C2-C3: 178.8
- C2-C3-C4: 113.6
- C2-C3-N15: 112.2
- C4-C3-N15: 103.3
- C3-C4-C5: 102.6
- C4-C5-N6: 108.0
- C4-C5-N7: 110.0
- C4-C5-C11: 99.0
- N6-C5-N7: 113.2
- N6-C5-C11: 108.0
- N7-C5-C11: 117.3
- C5-N7-C8: 116.8
- N7-C8-N9: 114.4
- C8-N9-C10: 113.4

## C#C[C@@H]1C[C@](N)(NCNC)[C@](F)(C=O)N1

bond: length (Å)
- C1#C2: 1.206
- C2-C3: 1.469
- C3-C4: 1.531
- C4-C5: 1.537
- C5-N6: 1.441
- C5-N7: 1.454
- N7-C8: 1.457
- C8-N9: 1.447
- N9-C10: 1.456
- C5-C11: 1.557
- C11-F12: 1.412
- C11-C13: 1.520
- C13=O14: 1.204
- C11-N15: 1.401
- N15-C3: 1.470

angle: value (degrees)
- C1-C2-C3: 178.8
- C2-C3-C4: 112.8
- C2-C3-N15: 112.5
- C4-C3-N15: 102.6
- C3-C4-C5: 103.7
- C4-C5-N6: 111.0
- C4-C5-N7: 115.8
- C4-C5-C11: 100.0
- N6-C5-N7: 107.7
- N6-C5-C11: 116.6
- N7-C5-C11: 105.9
- C5-N7-C8: 116.0
- N7-C8-N9: 107.9
- C8-N9-C10: 113.2

## CC(=O)OCC(=O)NCC#N

bond: length (Å)
- C1-C2: 1.495
- C2=O3: 1.209
- C2-O4: 1.343
- O4-C5: 1.436
- C5-C6: 1.523
- C6=O7: 1.215
- C6-N8: 1.359
- N8-C9: 1.440
- C9-C10: 1.472
- C10#N11: 1.156

angle: value (degrees)
- C1-C2-O3: 125.5
- C1-C2-O4: 111.2
- O3-C2-O4: 123.3
- C2-O4-C5: 116.8
- O4-C5-C6: 111.7
- C5-C6-O7: 121.6
- C5-C6-N8: 114.7
- O7-C6-N8: 123.7
- C6-N8-C9: 120.5
- N8-C9-C10: 112.0
- C9-C10-N11: 178.5